Computed electron affinities of radicals (isolated molecules, 298.15 K, from a machine-learned potential, ±0.5 kcal/mol):

radical: anion | electron affinity (kcal/mol)
CN=C[CH]C=O: CN=C[CH-]C=O | 53.9
CN=CC[CH]C#N: CN=CC[CH-]C#N | 37.2
CN=CC[CH]C(=O)O: CN=CC[CH-]C(=O)O | 44.6
CN=CCCC([O])=O: CN=CCCC(=O)[O-] | 80.8
CN=CC[CH]C(C)=O: CN=CC[CH-]C(C)=O | 44.9
[CH2]C(=O)CCC=NC: [CH2-]C(=O)CCC=NC | 45.9
CN=CCC[NH]: CN=CCC[NH-] | 20.3
CN=CC[N]C(C)=O: CN=CC[N-]C(C)=O | 67.2
[CH2]C(=O)NCC=NC: [CH2-]C(=O)NCC=NC | 37.1
[CH2]C(=O)OCC=NC: [CH2-]C(=O)OCC=NC | 42.0
CN=CC[S]: CN=CC[S-] | 52.3